Heats of reaction, computed (isolated molecules, 298.15 K, ±3 kJ/mol)

reaction,reaction enthalpy (kJ/mol)
O=C1CCC(Cl)CC1[N+](=O)[O-] + [H][H] (hydrogen) ⇌ O=[N+]([O-])C1CC(Cl)CCC1O,-86
O=C1CCC(Cl)CC1[N+](=O)[O-] + O (water) ⇌ O=C1CCC(O)CC1[N+](=O)[O-] + Cl (hydrogen chloride),18
O=C1CCC(Cl)CC1[N+](=O)[O-] ⇌ O=C1CCC=CC1[N+](=O)[O-] + Cl (hydrogen chloride),68
O=C1CCC(Cl)CC1[N+](=O)[O-] + ClCl (chlorine) ⇌ O=C1CCC(Cl)(Cl)CC1[N+](=O)[O-] + Cl (hydrogen chloride),-113
O=C1CCC(F)CC1C(F)(F)F + CO (methanol) ⇌ COC1(O)CCC(F)CC1C(F)(F)F,-43
O=C1CCC(F)CC1C(F)(F)F + [H][H] (hydrogen) ⇌ OC1CCC(F)CC1C(F)(F)F,-77
O=C1CCC(F)CC1C(F)(F)F + ClCl (chlorine) ⇌ O=C1CCC(F)C(Cl)C1C(F)(F)F + Cl (hydrogen chloride),-103
O=C1CCC(F)CC1C(F)(F)F + ClCl (chlorine) ⇌ O=C1C(Cl)CC(F)CC1C(F)(F)F + Cl (hydrogen chloride),-110
O=C1CCC(F)CC1C1CC1 + O (water) ⇌ OC1(O)CCC(F)CC1C1CC1,-37
O=C1CCC(F)CC1C1CC1 + NO (hydroxylamine) ⇌ ON=C1CCC(F)CC1C1CC1 + O (water),-45
O=C1CCC(F)CC1C1CC1 + [H][H] (hydrogen) ⇌ OC1CCC(F)CC1C1CC1,-67
O=C1CCC(F)CC1C1CC1 + [H][H] (hydrogen) ⇌ CCCC1CC(F)CCC1=O,-150
O=C1CCC(F)CC1Cl + O (water) ⇌ O=C1CCC(F)CC1O + Cl (hydrogen chloride),-1
O=C1CCC(F)CC1Cl + CN (methylamine) ⇌ CN=C1CCC(F)CC1Cl + O (water),-11
O=C1CCC(F)CC1Cl + O (water) ⇌ OC1(O)CCC(F)CC1Cl,-48
O=C1CCC(F)CC1Cl + ClCl (chlorine) ⇌ O=C1C(Cl)CC(F)CC1Cl + Cl (hydrogen chloride),-108